Isomers of C10H12N2S (calculated, gas phase, 298.15 K, ±0.6 kcal/mol)

{"isomer": "CC(C)c1nc2ccc(S)cc2[nH]1", "enthalpy_above_the_lowest_of_these_kcal_per_mol": 0.0}
{"isomer": "CS[C@@H](N)Cc1ccc(C#N)cc1", "enthalpy_above_the_lowest_of_these_kcal_per_mol": 18.5}
{"isomer": "C=CNC(=S)Nc1ccc(C)cc1", "enthalpy_above_the_lowest_of_these_kcal_per_mol": 19.2}
{"isomer": "C=C(C)NC(=S)Nc1ccccc1", "enthalpy_above_the_lowest_of_these_kcal_per_mol": 21.5}
{"isomer": "CSc1cc(C#N)cc(N(C)C)c1", "enthalpy_above_the_lowest_of_these_kcal_per_mol": 28.6}
{"isomer": "c1cc2c(nn1)S[C@@H]1CCCC[C@H]21", "enthalpy_above_the_lowest_of_these_kcal_per_mol": 29.1}